## Computed vibrations (isolated molecules, harmonic)

### O=C(O)[C@@H]1C[C@@H]2CCS[C@H]2[C@H](/C=C/Nc2cccc3[nH]ncc23)C1, C18H21N3O2S

Harmonic vibrations (cm^-1): 11, 15, 26, 40, 50, 69, 91, 108, 114, 166, 177, 188, 203, 222, 237, 262, 275, 285, 290, 339, 381, 395, 409, 427, 458, 465, 484, 489, 523, 532, 542, 548, 586, 607, 614, 643, 658, 672, 698, 735, 756, 761, 783, 787, 821, 844, 848, 849, 865, 870, 897, 917, 948, 952, 959, 968, 986, 1006, 1018, 1053, 1064, 1089, 1099, 1104, 1114, 1119, 1122, 1133, 1152, 1172, 1176, 1184, 1207, 1218, 1230, 1239, 1261, 1275, 1286, 1290, 1292, 1298, 1308, 1318, 1325, 1329, 1345, 1353, 1357, 1366, 1376, 1393, 1404, 1409, 1425, 1426, 1448, 1487, 1491, 1494, 1500, 1506, 1538, 1564, 1644, 1669, 1728, 1812, 2988, 3004, 3016, 3027, 3038, 3040, 3045, 3068, 3089, 3093, 3097, 3124, 3127, 3185, 3191, 3211, 3216, 3242, 3639, 3696, 3769
Zero-point energy: 233.0 kcal/mol
Entropy at 298.15 K (vibrations below 60 cm^-1 counted as 60): 640.2 J/(mol K)
Rotational constants (GHz): 0.377, 0.084, 0.075

### O=C(O)[C@@H]1C[C@@H](CCO)[C@@H](O)C1, C8H14O4

Harmonic vibrations (cm^-1): 6, 30, 77, 140, 144, 168, 227, 237, 251, 266, 343, 370, 421, 496, 536, 569, 609, 620, 646, 704, 783, 809, 853, 884, 905, 940, 946, 986, 998, 1036, 1063, 1090, 1097, 1114, 1153, 1172, 1180, 1217, 1237, 1242, 1262, 1292, 1302, 1306, 1314, 1336, 1351, 1370, 1384, 1406, 1429, 1440, 1455, 1480, 1487, 1496, 1527, 1807, 3013, 3016, 3035, 3050, 3061, 3062, 3074, 3083, 3106, 3117, 3134, 3764, 3781, 3861
Zero-point energy: 140.3 kcal/mol
Entropy at 298.15 K (vibrations below 60 cm^-1 counted as 60): 455.9 J/(mol K)
Rotational constants (GHz): 2.164, 0.475, 0.447

### O=C(O)[C@@H]1C[C@H](CCO)[C@H](O)C1, C8H14O4

Harmonic vibrations (cm^-1): 32, 41, 62, 128, 142, 188, 241, 252, 272, 286, 332, 391, 406, 482, 519, 570, 615, 630, 638, 748, 784, 789, 835, 872, 888, 938, 967, 988, 1003, 1034, 1065, 1080, 1105, 1119, 1152, 1172, 1187, 1214, 1227, 1250, 1260, 1285, 1310, 1313, 1319, 1334, 1347, 1376, 1383, 1414, 1440, 1454, 1462, 1475, 1483, 1500, 1535, 1787, 3017, 3037, 3042, 3052, 3060, 3064, 3085, 3093, 3107, 3119, 3125, 3712, 3759, 3859
Zero-point energy: 140.5 kcal/mol
Entropy at 298.15 K (vibrations below 60 cm^-1 counted as 60): 455.6 J/(mol K)
Rotational constants (GHz): 2.167, 0.491, 0.470